Calculated positions (Å), a relaxed molecule. Atoms in the order of the SMILES, hydrogens last

26
C13H10O3
O 0.914 -4.360 1.851
C 0.335 -3.908 0.889
O -0.273 -4.705 -0.012
O -0.112 -6.082 0.357
C 0.199 -2.478 0.547
C -0.463 -2.046 -0.603
C -0.553 -0.690 -0.875
C 0.008 0.256 -0.011
C -0.095 1.700 -0.306
C 0.970 2.562 -0.032
C 0.872 3.919 -0.311
C -0.293 4.437 -0.865
C -1.360 3.588 -1.140
C -1.261 2.231 -0.864
C 0.667 -0.193 1.138
C 0.765 -1.546 1.416
H 0.414 -5.977 1.178
H -0.893 -2.767 -1.282
H -1.044 -0.361 -1.779
H 1.887 2.162 0.379
H 1.709 4.570 -0.102
H -0.369 5.493 -1.083
H -2.272 3.984 -1.564
H -2.104 1.581 -1.061
H 1.085 0.526 1.828
H 1.268 -1.898 2.305

SMILES: O=C(OO)c1ccc(-c2ccccc2)cc1